**Geometry of Cc1nc(O)c(C[C@H](Cc2nnsn2)C(N)=O)c(S)n1, C10H12N6O2S2, calculated (isolated molecules, Å, at the energy minimum)**

32
C10H12N6O2S2
C 0.745 0.454 -2.225
H 0.639 0.199 -3.282
C -0.212 0.619 0.790
H -2.844 -1.060 1.030
N 1.158 -2.706 -0.524
O -0.572 2.635 -3.363
C -0.615 0.902 -1.693
S 2.761 -2.300 -0.524
N 0.490 -1.760 -1.102
C 1.307 -0.736 -1.516
H 3.130 1.139 1.953
N -2.593 1.906 -2.660
C 0.318 -1.270 2.650
H 1.466 1.268 -2.176
H -3.118 1.317 -2.042
H -1.271 0.035 -1.612
H -3.069 2.605 -3.201
C -1.142 -0.338 1.204
S 2.264 1.715 1.112
N -0.910 -1.264 2.114
C -0.539 1.583 -0.309
N 1.285 -0.402 2.371
C -1.235 1.894 -2.663
C 0.612 -2.349 3.642
H -0.070 -2.270 4.487
H -1.504 2.045 -0.094
H 1.636 -2.268 3.989
N 2.597 -0.881 -1.279
C 1.003 0.542 1.458
O -2.362 -0.322 0.637
H 0.197 2.387 -0.351
H 0.451 -3.322 3.180

Rotational constants (GHz): 0.404, 0.254, 0.222